Reaction thermochemistry (computed, isolated molecules, 298.15 K, ±1.5 to 4 kJ/mol)

reaction,reaction enthalpy (kJ/mol),ΔG (kJ/mol),log10 K
CC(=O)Nc1ncc(C2CC2)nc1Cl + Cl → CC(=O)Nc1cnc(C2CC2)cn1 + ClCl,102.7,98.3,-17.2
Nc1nc2cc(Cl)c([N+](=O)[O-])cc2[nH]1 + Cl → Nc1nc2ccc([N+](=O)[O-])cc2[nH]1 + ClCl,88.7,86.9,-15.2
O=C1CN1 + [H][H] → OC1CN1,-90.1,-54.3,9.5
CCC1CCC(Cl)(CN)C1 + Cl → CCC1CCC(CN)C1 + ClCl,146.3,141.3,-24.8
FC(F)(F)C(Cl)CP → FC(F)(F)C=CP + Cl,56.8,10.0,-1.7
O=C1NC(=O)C(Oc2ccc(Cl)cc2)N1 + Cl → O=C1NC(=O)C(Oc2ccccc2)N1 + ClCl,120.4,117.8,-20.6
C#Cc1cccc(CCCC#N)c1 → C#Cc1cccc(C=CCC#N)c1 + [H][H],119.3,80.5,-14.1
CCCC(=O)OCC(=O)NC + O → CCCC(=O)OCC(=O)O + CN,31.4,27.9,-4.9